Computed effects of one substituent (isolated molecules, 298.15 K, ±0.5 kcal/mol)

**Bond dissociation enthalpy**

substituent,molecule,product,bond dissociation enthalpy (kcal/mol)
methylsulfinyl,CS(=O)c1ccc(O)s1,CS(=O)c1c[c]c(O)s1 + [H],116.3
benzyl,Oc1ccc(Cc2ccccc2)s1,Oc1[c]cc(Cc2ccccc2)s1 + [H],116.2
ethyl,CCc1ccc(O)s1,CCc1c[c]c(O)s1 + [H],116.2
carbamoyl,NC(=O)c1ccc(O)s1,NC(=O)c1c[c]c(O)s1 + [H],116.4
vinyl,C=Cc1ccc(O)s1,C=Cc1c[c]c(O)s1 + [H],116.5
cyclopropyl,Oc1ccc(C2CC2)s1,Oc1[c]cc(C2CC2)s1 + [H],116.1
hydroxymethyl,OCc1ccc(O)s1,OCc1c[c]c(O)s1 + [H],116.4
H,Oc1cccs1 (2-hydroxythiophene),Oc1[c]ccs1 + [H],116.3

substituent,molecule,product,bond dissociation enthalpy (kcal/mol)
tert-butyl,CC(C)(C)c1ccc(S)[nH]1,CC(C)(C)C1=CC=C(S)[N]1 + [H],84.2
ethynyl,C#Cc1ccc(S)[nH]1,C#CC1=CC=C(S)[N]1 + [H],85.9
H,Sc1ccc[nH]1,SC1=CC=C[N]1 + [H],87.5
hydroxymethyl,OCc1ccc(S)[nH]1,OCC1=CC=C(S)[N]1 + [H],86.5
nitro,O=[N+]([O-])c1ccc(S)[nH]1,O=[N+]([O-])C1=CC=C(S)[N]1 + [H],90.0
dimethylamino,CN(C)c1ccc(S)[nH]1,CN(C)C1=CC=C(S)[N]1 + [H],72.8
ethyl,CCc1ccc(S)[nH]1,CCC1=CC=C(S)[N]1 + [H],84.9
acetamido,CC(=O)Nc1ccc(S)[nH]1,CC(=O)NC1=CC=C(S)[N]1 + [H],80.0

**Deprotonation enthalpy**

substituent,molecule,product,deprotonation enthalpy (kcal/mol)
cyclopropyl,CS(=O)(=O)NC(=O)NC1CC1,CS(=O)(=O)[N-]C(=O)NC1CC1,332.3
methoxy,CONC(=O)NS(C)(=O)=O,CONC(=O)[N-]S(C)(=O)=O,327.3
carboxy,CS(=O)(=O)NC(=O)NC(=O)O,CS(=O)(=O)[N-]C(=O)NC(=O)O,312.0
H,CS(=O)(=O)NC(N)=O,CS(=O)(=O)[N-]C(N)=O,332.3
2-furyl,CS(=O)(=O)NC(=O)Nc1ccco1,CS(=O)(=O)[N-]C(=O)Nc1ccco1,325.4
propargyl,C#CCNC(=O)NS(C)(=O)=O,C#CCNC(=O)[N-]S(C)(=O)=O,329.9